## Reaction enthalpies from bond strengths (computed, gas phase, 298.15 K, bond dissociation enthalpies in kJ/mol, machine-learned potential, ±2 kJ/mol)

CC(=O)NCC=NCBr + S → SCC=NCBr + CC(N)=O; broken C-N in CC(=O)NCC=NCBr 357, S-H in S 380; formed C-S in SCC=NCBr 265, N-H in CC(N)=O 467; ΔH 737 - 732 = 5 kJ/mol